Reaction enthalpies from bond strengths (computed, isolated molecules, 298.15 K, bond dissociation enthalpies in kJ/mol, ±3 kJ/mol):

O=Cc1ccc2cc(Cc3ccccc3)oc2c1 + F -> Fc1ccc2cc(Cc3ccccc3)oc2c1 + C=O
Broken: C-C in O=Cc1ccc2cc(Cc3ccccc3)oc2c1 420.1, F-H in F 570.3
Formed: C-F in Fc1ccc2cc(Cc3ccccc3)oc2c1 527.7, C-H in C=O 368.5
ΔH = 990.4 - 896.2 = 94.2 kJ/mol